## Computed bond strengths of CCc1cccc(OCCO)c1 (gas phase, 298.15 K, ±0.02 eV)

bond: radicals formed; bond dissociation enthalpy (eV)
- C-C: methyl radical, [CH3] + [CH2]c1cccc(OCCO)c1; 3.381
- C-C: ethyl radical, [CH2]C + OCCOc1c[c]ccc1; 4.428
- C-O: CCc1c[c]ccc1 + [O]CCO; 4.425
- C-O: CCc1cccc([O])c1 + [CH2]CO; 2.955
- C-C: [CH2]Oc1cccc(CC)c1 + [CH2]O; 3.734
- C-O: [CH2]COc1cccc(CC)c1 + hydroxyl radical, [OH]; 4.165
- C-H: [CH2]Cc1cccc(OCCO)c1 + hydrogen atom, [H]; 4.405
- C-H: C[CH]c1cccc(OCCO)c1 + hydrogen atom, [H]; 3.811
- C-H: CCc1[c]ccc(OCCO)c1 + hydrogen atom, [H]; 4.924
- C-H: CCc1c[c]cc(OCCO)c1 + hydrogen atom, [H]; 4.873
- C-H: CCc1cc[c]c(OCCO)c1 + hydrogen atom, [H]; 4.898
- C-H: CCc1cccc(O[CH]CO)c1 + hydrogen atom, [H]; 4.209
- C-H: CCc1cccc(OC[CH]O)c1 + hydrogen atom, [H]; 4.150
- O-H: CCc1cccc(OCC[O])c1 + hydrogen atom, [H]; 4.639
- C-H: CCc1[c]c(OCCO)ccc1 + hydrogen atom, [H]; 4.881